**Calculated geometry (gas phase, Å, at the energy minimum)**

CC(=O)N[C@H]1CC[C@@H]1CC(=O)O, C8H13NO3

Rotational constants (GHz): 1.342, 0.720, 0.527

25
C8H13NO3
C 2.046 -0.849 2.763
C 0.962 -0.363 1.840
O -0.226 -0.474 2.139
N 1.356 0.180 0.673
C 0.403 0.641 -0.309
C 0.934 1.278 -1.598
C -0.282 0.651 -2.321
C -0.353 -0.388 -1.179
C -1.688 -0.966 -0.730
C -2.647 0.114 -0.274
O -3.468 0.610 -1.001
O -2.508 0.523 0.993
H 2.014 -1.937 2.791
H 1.838 -0.484 3.764
H 3.038 -0.529 2.454
H 2.336 0.211 0.455
H -0.304 1.314 0.176
H 1.055 2.357 -1.616
H 1.861 0.797 -1.916
H -1.144 1.315 -2.298
H -0.138 0.278 -3.330
H 0.336 -1.206 -1.402
H -1.524 -1.681 0.077
H -2.158 -1.481 -1.567
H -1.739 0.091 1.417

CCN1CCN(S)CC1, C6H14N2S

Rotational constants (GHz): 4.011, 0.680, 0.610

23
C6H14N2S
C 0.817 -1.861 2.231
C 0.989 -1.641 0.739
N 0.488 -0.349 0.289
C 0.879 -0.113 -1.093
C 0.418 1.254 -1.556
N -1.033 1.353 -1.429
S -1.680 2.770 -2.087
C -1.447 1.102 -0.052
C -0.961 -0.263 0.393
H 1.306 -2.788 2.526
H -0.231 -1.941 2.516
H 1.264 -1.039 2.789
H 0.507 -2.461 0.181
H 2.052 -1.674 0.494
H 0.454 -0.879 -1.763
H 1.965 -0.168 -1.163
H 0.682 1.410 -2.600
H 0.911 2.028 -0.951
H -1.105 3.697 -1.283
H -2.533 1.148 -0.008
H -1.037 1.870 0.620
H -1.448 -1.038 -0.222
H -1.258 -0.415 1.429

CC(=O)N1CO[C@H]2OCO[C@@]2(CC[C@H]2CCCCSC2)C1, C15H25NO4S

Rotational constants (GHz): 0.706, 0.129, 0.129

46
C15H25NO4S
C 0.453 2.405 4.583
C -0.984 2.192 4.175
O -1.882 2.916 4.579
N -1.261 1.156 3.332
C -2.626 1.060 2.818
O -2.629 0.313 1.625
C -1.724 0.762 0.649
O -1.942 2.080 0.230
C -0.949 2.901 0.807
O 0.179 2.087 1.025
C -0.264 0.738 1.162
C 0.647 -0.179 0.363
C 0.763 0.191 -1.108
C 1.750 -0.681 -1.887
C 1.535 -2.189 -1.685
C 0.122 -2.708 -1.984
C -0.090 -3.253 -3.396
C 0.506 -2.403 -4.516
S 0.298 -0.616 -4.332
C 1.779 -0.258 -3.355
C -0.280 0.352 2.637
H 1.061 2.669 3.718
H 0.469 3.217 5.301
H 0.877 1.511 5.039
H -3.272 0.522 3.509
H -3.018 2.065 2.671
H -1.897 0.101 -0.196
H -1.308 3.334 1.745
H -0.690 3.683 0.096
H 0.263 -1.197 0.474
H 1.638 -0.163 0.827
H 1.093 1.229 -1.180
H -0.215 0.149 -1.593
H 2.752 -0.460 -1.498
H 1.783 -2.419 -0.648
H 2.268 -2.735 -2.287
H -0.602 -1.912 -1.806
H -0.125 -3.505 -1.280
H -1.162 -3.369 -3.564
H 0.349 -4.252 -3.472
H 0.051 -2.668 -5.470
H 1.577 -2.583 -4.616
H 2.625 -0.719 -3.869
H 1.906 0.824 -3.420
H 0.704 0.520 3.062
H -0.524 -0.707 2.737

CC(=O)N1CO[C@H]2OCO[C@@]2(CC[C@@H]2CCCCSC2)C1, C15H25NO4S

Rotational constants (GHz): 0.533, 0.144, 0.134

46
C15H25NO4S
C 1.947 1.133 3.475
C 0.711 0.540 4.105
O 0.442 0.712 5.285
N -0.111 -0.208 3.314
C -1.378 -0.648 3.893
O -2.293 -0.936 2.863
C -2.456 0.095 1.924
O -2.913 1.300 2.472
C -1.830 2.206 2.512
O -0.961 1.846 1.465
C -1.128 0.450 1.213
C -1.200 0.219 -0.286
C 0.049 0.677 -1.027
C -0.070 0.593 -2.549
C -0.519 -0.787 -3.055
C 0.325 -1.980 -2.586
C 1.448 -2.406 -3.531
C 2.278 -1.267 -4.121
S 2.691 0.073 -2.978
C 1.215 1.096 -3.204
C -0.002 -0.339 1.877
H 2.489 1.658 4.253
H 2.586 0.359 3.050
H 1.681 1.830 2.680
H -1.258 -1.573 4.453
H -1.749 0.130 4.561
H -3.215 -0.279 1.241
H -2.207 3.208 2.330
H -1.323 2.153 3.481
H -2.074 0.757 -0.664
H -1.379 -0.846 -0.453
H 0.254 1.714 -0.754
H 0.916 0.095 -0.707
H -0.851 1.301 -2.851
H -0.558 -0.767 -4.149
H -1.550 -0.936 -2.730
H 0.757 -1.758 -1.610
H -0.326 -2.843 -2.438
H 1.027 -2.970 -4.368
H 2.108 -3.089 -2.995
H 1.768 -0.806 -4.967
H 3.227 -1.651 -4.495
H 1.477 2.071 -2.791
H 1.073 1.223 -4.278
H -0.075 -1.390 1.590
H 0.959 0.039 1.549

CC(C)(C)/C=C\C=C/N, C8H15N

Rotational constants (GHz): 3.668, 0.730, 0.704

24
C8H15N
C 0.627 2.685 -0.682
C 0.069 1.398 -0.074
C 0.612 1.268 1.352
C -1.460 1.503 -0.049
C 0.515 0.234 -0.938
C 0.310 -1.084 -0.752
C -0.412 -1.746 0.317
C -0.456 -3.083 0.478
N 0.141 -4.033 -0.339
H 0.323 3.550 -0.090
H 0.260 2.824 -1.700
H 1.717 2.660 -0.713
H 0.323 2.140 1.942
H 0.237 0.379 1.854
H 1.701 1.210 1.340
H -1.850 1.633 -1.059
H -1.767 2.363 0.549
H -1.921 0.613 0.373
H 1.071 0.508 -1.829
H 0.726 -1.731 -1.518
H -0.971 -1.159 1.028
H -1.047 -3.502 1.281
H 0.325 -4.915 0.107
H 0.926 -3.715 -0.880

CSC[C@](C)(N)C#N, C5H10N2S

Rotational constants (GHz): 2.345, 1.320, 1.051

18
C5H10N2S
C -0.883 -1.212 -2.316
S 0.323 0.112 -2.095
C -0.239 0.853 -0.547
C 0.380 0.271 0.729
C -0.120 1.052 1.940
N 1.826 0.405 0.642
C -0.038 -1.147 0.884
N -0.343 -2.254 1.028
H -1.892 -0.804 -2.308
H -0.685 -1.636 -3.298
H -0.783 -1.986 -1.562
H -1.327 0.797 -0.500
H 0.055 1.901 -0.588
H 0.166 2.095 1.823
H 0.330 0.666 2.854
H -1.202 0.977 2.032
H 2.269 -0.001 1.455
H 2.164 -0.091 -0.175